Calculated geometry (gas phase, Å, at the energy minimum):

48
C15H26F2N3OP
H 1.991 3.853 4.664
C -1.151 -0.401 -0.129
H 1.788 1.085 -1.385
C 0.410 1.870 2.589
C 0.299 2.927 3.525
H -0.388 -1.747 -4.419
N 2.366 2.259 3.308
H -1.615 2.779 1.154
C -2.491 0.157 -0.625
C -2.697 -1.720 -2.281
C 3.773 2.121 3.365
N 1.669 1.472 2.457
C -0.413 -1.217 -1.234
C -0.262 0.679 0.484
F 4.173 1.976 4.644
H 0.079 -3.686 0.070
H 4.067 1.262 2.771
H -0.883 -2.905 -2.493
H 1.666 -3.175 0.613
C 1.578 3.152 3.961
H -3.688 -1.611 -0.383
H -4.320 -0.481 -1.568
F 4.382 3.235 2.904
H -2.985 0.670 0.199
P 0.044 -0.077 -2.682
H 0.746 0.290 0.628
O -1.830 2.081 1.779
C 0.670 -2.819 0.355
H -1.381 -1.124 0.665
H 0.225 -2.381 1.256
C 0.500 -1.316 -3.959
H -3.331 -2.538 -2.629
C 1.760 0.460 -2.275
C -3.400 -0.927 -1.188
H -0.599 3.435 3.826
H 1.061 -0.798 -4.737
H 2.102 1.067 -3.114
H 1.504 -1.214 -0.536
H -2.513 -1.071 -3.141
N 0.801 -1.899 -0.770
H -0.173 1.531 -0.200
H -2.296 0.904 -1.399
H -1.630 -2.947 -0.911
C -1.387 -2.288 -1.750
C -0.716 1.201 1.843
H 1.118 -2.109 -3.536
H -1.071 0.361 2.444
H 2.448 -0.378 -2.160

Structure: CN[C@@]1(P(C)C)CCCC[C@@H]1C[C@H](O)c1ccn(C(F)F)n1